# Reaction thermochemistry (computed, isolated molecules, 298.15 K, machine-learned potential, ±0.5 kcal/mol)

reaction,reaction enthalpy (kcal/mol),Gibbs energy of reaction (kcal/mol)
N#CC1CCN1 + ClCl = N#CC1NCC1Cl + Cl,-28.3,-27.9